Conformers of [O-]/[O+]=C\Oc1ccccc1 (computed, isolated molecules, atoms numbered as in the SMILES, hydrogens last, ±0.1 kcal/mol)

{"conformer": "1", "shape": "O2-C3-O4-C5 -175°; C3-O4-C5-C6 55°", "relative_energy_kcal_per_mol": 0.00}
{"conformer": "2", "shape": "O2-C3-O4-C5 -33°; C3-O4-C5-C6 147°", "relative_energy_kcal_per_mol": 0.14}